**Reaction enthalpies from bond strengths (calculated, gas phase, 298.15 K, bond dissociation enthalpies in kJ/mol, ±2 kJ/mol)**

N#Cc1ccc(CC(N)O)cc1 + chlorine (ClCl) → N#Cc1ccc(CC(N)O)cc1Cl + hydrogen chloride (Cl); broken C-H in N#Cc1ccc(CC(N)O)cc1 478.7, Cl-Cl in chlorine (ClCl) 242.0; formed C-Cl in N#Cc1ccc(CC(N)O)cc1Cl 404.2, H-Cl in hydrogen chloride (Cl) 431.1; ΔH 720.7 - 835.3 = -114.6 kJ/mol